Tautomers (computed, isolated molecules, 298.15 K, ±2 kJ/mol)

tautomer A: tautomer B | ΔH (A to B) (kJ/mol) | ΔG (A to B) (kJ/mol)
CC(C)C(O)C(=O)OCS: CC(C)C(=O)C(O)OCS | 58 | 56
CC(C)C(O)C(=O)OCS: CC(C)C(O)=C(O)OCS | 112 | 109
CC(C)C(O)C(=O)OCS: CC(C)=C(O)C(O)OCS | 104 | 102
CC(=O)CCC(=O)C(=O)CC(C)=O: C=C(O)CC=C(O)C(=O)C=C(C)O | 45 | 55
CC(=O)CCC(=O)C(=O)CC(C)=O: C=C(O)CC(=O)C(O)=CCC(C)=O | 65 | 69
CC(=O)CCC(=O)C(=O)CC(C)=O: CC(=O)C=C(O)C(O)=CCC(C)=O | 4 | 11
CC(=O)CCC(=O)C(=O)CC(C)=O: C=C(O)CC(=O)C(O)C=CC(C)=O | 91 | 97
CC(=O)NC1CCCC1S: C=C(O)NC1CCCC1S | 102 | 105
CC(=O)NC1CCCC1S: CC(O)=NC1CCCC1S | 50 | 50
CP(C)C(N)C(=O)NCC1CCC1: CP(C)C(=N)C(O)NCC1CCC1 | 113 | 115
CP(C)C(N)C(=O)NCC1CCC1: CP(C)C(N)C(O)=NCC1CCC1 | 58 | 60
CP(C)C(N)C(=O)NCC1CCC1: CP(C)C(N)=C(O)NCC1CCC1 | 80 | 80
CP(C)c1cccc(O)c1C(F)(F)F: CP(C)C1=CC=CC(=O)C1C(F)(F)F | 66 | 64
COC(=O)CCCCBr: COC(O)=CCCCBr | 106 | 106